Computed conformers (gas phase, atoms numbered as in the SMILES, hydrogens last, ±0.1 kcal/mol):

**C[C@@H](C[N+](=O)[O-])OC(=O)Cc1ccc(Cl)cc1**

conformer: shape, energy above the lowest (kcal/mol)
1: C1-C2-C3-N4 -180°; C2-C3-N4-O5 -132°; C1-C2-O7-C8 81°; C2-O7-C8-O9 1°; O7-C8-C10-C11 81°, 0.00
2: C1-C2-C3-N4 179°; C2-C3-N4-O5 50°; C1-C2-O7-C8 80°; C2-O7-C8-O9 0°; O7-C8-C10-C11 70°, 0.04
3: C1-C2-C3-N4 64°; C2-C3-N4-O5 91°; C1-C2-O7-C8 160°; C2-O7-C8-O9 -1°; O7-C8-C10-C11 68°, 0.32
4: C1-C2-C3-N4 66°; C2-C3-N4-O5 89°; C1-C2-O7-C8 164°; C2-O7-C8-O9 -6°; O7-C8-C10-C11 31°, 0.46
5: C1-C2-C3-N4 67°; C2-C3-N4-O5 -88°; C1-C2-O7-C8 165°; C2-O7-C8-O9 -5°; O7-C8-C10-C11 -168°, 0.66

**CCc1ccc(C=O)nc1**

1: C1-C2-C3-C4 88°; C5-C6-C7-O8 -1°, 0.00
2: C1-C2-C3-C4 89°; C5-C6-C7-O8 180°, 4.32